**Vibrations of C/C(O)=C\C(=O)CC(C)(C)C, C9H16O2 (calculated, gas phase, harmonic)**

Harmonic vibrations (cm^-1): 26, 31, 69, 86, 147, 200, 210, 237, 256, 286, 291, 316, 363, 387, 397, 423, 438, 484, 488, 535, 620, 731, 793, 839, 856, 924, 933, 952, 953, 964, 982, 1030, 1050, 1060, 1072, 1120, 1214, 1233, 1236, 1276, 1305, 1320, 1348, 1397, 1402, 1407, 1432, 1471, 1473, 1480, 1486, 1489, 1491, 1502, 1511, 1514, 1521, 1662, 1735, 3021, 3024, 3032, 3037, 3052, 3095, 3096, 3101, 3102, 3106, 3108, 3116, 3125, 3150, 3199, 3810
Zero-point energy: 620 kJ/mol
Entropy at 298.15 K (vibrations below 60 cm^-1 counted as 60): 471.8 J/(mol K)
Rotational constants (GHz): 2.150, 0.553, 0.498